# Electron affinities of radicals (computed, isolated molecules, 298.15 K, ±0.02 eV)

{"radical": "[NH]c1nnccc1S", "anion": "[NH-]c1nnccc1S", "electron_affinity_ev": 2.600}
{"radical": "Nc1nnccc1[S]", "anion": "Nc1nnccc1[S-]", "electron_affinity_ev": 3.004}
{"radical": "[NH]c1nncnc1NO", "anion": "[NH-]c1nncnc1NO", "electron_affinity_ev": 2.767}
{"radical": "Nc1nncnc1[N]O", "anion": "Nc1nncnc1[N-]O", "electron_affinity_ev": 2.671}
{"radical": "Nc1nncnc1N[O]", "anion": "Nc1nncnc1N[O-]", "electron_affinity_ev": 2.149}